## Proton affinities (computed, gas phase, 298.15 K, ±0.5 kcal/mol)

### C=CC(=C)OC(C)=O

{"ion_formed": "C=CC(=C)OC(C)=[OH+]", "atom": "O", "proton_affinity_kcal_per_mol": 199.4}

### ON=C(S)c1nn[nH]n1

{"ion_formed": "ON=C(S)c1n[nH]n[nH+]1", "atom": "N", "proton_affinity_kcal_per_mol": 205.8}
{"ion_formed": "O[NH+]=C(S)c1nn[nH]n1", "atom": "N", "proton_affinity_kcal_per_mol": 205.4}
{"ion_formed": "ON=C(S)c1nn[nH][nH+]1", "atom": "N", "proton_affinity_kcal_per_mol": 190.9}
{"ion_formed": "ON=C(S)c1n[nH][nH+]n1", "atom": "N", "proton_affinity_kcal_per_mol": 185.7}
{"ion_formed": "ON=C([SH2+])c1nn[nH]n1", "atom": "S", "proton_affinity_kcal_per_mol": 180.4}

### C=CC(Br)CO

{"ion_formed": "C=CC(Br)C[OH2+]", "atom": "O", "proton_affinity_kcal_per_mol": 185.9}

### CCNS(=O)(=O)CC(F)(F)F

{"ion_formed": "CCNS(=O)(=[OH+])CC(F)(F)F", "atom": "O", "proton_affinity_kcal_per_mol": 186.2}

### CC(=O)Oc1cocc1Cc1ccccc1

{"ion_formed": "CC(=[OH+])Oc1cocc1Cc1ccccc1", "atom": "O", "proton_affinity_kcal_per_mol": 202.5}
{"ion_formed": "CC(=O)[OH+]c1cocc1Cc1ccccc1", "atom": "O", "proton_affinity_kcal_per_mol": 185.9}